## Geometry and vibrations, calculated (gas phase, Å, at the energy minimum)

### CS[C@H]1[C@H]2C[C@@H]([Si](C)(C)C)CCC[C@@H]2OCNC[C@@H]1NC(C)=O, C17H34N2O2SSi

57
C17H34N2O2SSi
C -1.210 -2.277 -3.065
S -1.006 -0.509 -2.789
C -1.473 -0.425 -1.024
C -0.336 -0.998 -0.153
C 0.827 -0.007 -0.015
C 2.193 -0.597 0.354
Si 3.479 0.779 0.511
C 3.391 1.898 -0.985
C 5.188 0.022 0.613
C 3.148 1.776 2.060
C 2.195 -1.506 1.593
C 1.447 -2.828 1.390
C -0.059 -2.783 1.652
C -0.789 -1.512 1.234
O -2.176 -1.840 1.295
C -3.003 -0.893 1.927
N -3.427 0.161 1.043
C -2.414 1.159 0.735
C -1.883 1.014 -0.696
N -2.911 1.448 -1.627
C -3.167 2.765 -1.818
C -4.121 3.089 -2.942
O -2.658 3.635 -1.127
H -1.000 -2.456 -4.117
H -0.515 -2.861 -2.466
H -2.231 -2.583 -2.846
H -2.356 -1.055 -0.904
H 0.032 -1.870 -0.701
H 0.548 0.753 0.726
H 0.936 0.516 -0.968
H 2.521 -1.216 -0.494
H 2.450 2.446 -1.023
H 4.200 2.630 -0.965
H 3.482 1.327 -1.911
H 5.951 0.801 0.661
H 5.397 -0.593 -0.263
H 5.303 -0.605 1.498
H 2.150 2.217 2.047
H 3.230 1.158 2.956
H 3.866 2.592 2.154
H 3.230 -1.739 1.851
H 1.785 -0.969 2.455
H 1.641 -3.170 0.370
H 1.872 -3.589 2.045
H -0.547 -3.612 1.135
H -0.253 -2.928 2.717
H -0.592 -0.728 1.973
H -2.464 -0.506 2.806
H -3.888 -1.432 2.258
H -4.283 0.577 1.373
H -2.826 2.163 0.813
H -1.581 1.102 1.443
H -1.032 1.691 -0.804
H -3.221 0.793 -2.324
H -3.554 3.550 -3.749
H -4.636 2.212 -3.325
H -4.847 3.815 -2.586

Vibrational wavenumbers, cm⁻¹: 24, 30, 34, 43, 51, 69, 71, 76, 96, 104, 119, 141, 146, 154, 162, 165, 170, 176, 196, 199, 203, 214, 221, 238, 246, 268, 272, 298, 304, 327, 344, 364, 390, 411, 432, 442, 457, 465, 513, 517, 537, 583, 611, 628, 641, 662, 676, 696, 698, 720, 739, 748, 760, 765, 788, 826, 835, 856, 859, 863, 874, 879, 914, 932, 948, 964, 975, 977, 990, 1001, 1018, 1042, 1055, 1060, 1060, 1078, 1094, 1114, 1120, 1128, 1142, 1157, 1178, 1187, 1197, 1223, 1228, 1244, 1261, 1280, 1286, 1288, 1293, 1295, 1299, 1315, 1329, 1331, 1344, 1352, 1362, 1364, 1370, 1380, 1387, 1394, 1396, 1397, 1407, 1409, 1416, 1436, 1458, 1460, 1461, 1470, 1472, 1476, 1478, 1479, 1481, 1485, 1488, 1490, 1494, 1496, 1507, 1507, 1514, 1545, 1733, 2927, 2970, 2998, 3000, 3012, 3021, 3024, 3025, 3025, 3026, 3034, 3037, 3042, 3051, 3056, 3056, 3063, 3066, 3071, 3084, 3101, 3105, 3105, 3107, 3108, 3110, 3111, 3112, 3128, 3137, 3143, 3153, 3593, 3633
Zero-point energy: 313.8 kcal/mol
Entropy at 298.15 K (vibrations below 60 cm^-1 counted as 60): 754.5 J/(mol K)
Rotational constants (GHz): 0.274, 0.149, 0.129

### C=Cc1cccnc1[Si](C)(C)C, C10H15NSi

27
C10H15NSi
C -2.696 -1.311 -1.500
C -1.599 -1.117 -0.762
C -0.308 -0.640 -1.283
C 0.061 -0.889 -2.606
C 1.273 -0.419 -3.078
C 2.093 0.281 -2.202
N 1.772 0.521 -0.931
C 0.588 0.072 -0.460
Si 0.289 0.522 1.361
C 0.277 -1.028 2.412
C 1.689 1.616 1.910
C -1.327 1.445 1.547
H -2.716 -1.099 -2.560
H -3.608 -1.673 -1.051
H -1.651 -1.312 0.301
H -0.591 -1.467 -3.248
H 1.587 -0.600 -4.096
H 3.054 0.659 -2.529
H -0.544 -1.705 2.176
H 1.210 -1.578 2.287
H 0.189 -0.757 3.465
H 2.646 1.107 1.809
H 1.735 2.521 1.304
H 1.554 1.905 2.954
H -2.187 0.864 1.214
H -1.307 2.370 0.970
H -1.484 1.709 2.595

Vibrational wavenumbers, cm⁻¹: 39, 74, 88, 126, 126, 142, 166, 177, 192, 205, 207, 229, 264, 295, 375, 419, 467, 498, 586, 632, 672, 682, 686, 699, 706, 749, 775, 792, 820, 830, 865, 866, 876, 934, 964, 999, 1018, 1043, 1077, 1096, 1160, 1212, 1241, 1288, 1289, 1291, 1297, 1331, 1420, 1453, 1455, 1461, 1463, 1466, 1470, 1476, 1478, 1592, 1621, 1676, 3028, 3028, 3032, 3106, 3108, 3116, 3117, 3123, 3130, 3152, 3169, 3180, 3183, 3206, 3245
Zero-point energy: 139.4 kcal/mol
Entropy at 298.15 K (vibrations below 60 cm^-1 counted as 60): 494.4 J/(mol K)
Rotational constants (GHz): 1.065, 0.701, 0.490

### CCO[C@]1(C#N)CC[C@H](OC)[C@]1(S)C(C)=O, C11H17NO3S

33
C11H17NO3S
C 2.181 1.510 2.421
C 2.285 0.300 1.527
O 1.023 0.145 0.888
C 0.946 -0.869 -0.085
C 1.603 -2.116 0.351
N 2.169 -3.086 0.630
C 1.500 -0.379 -1.429
C 0.424 0.594 -1.929
C -0.902 0.196 -1.238
O -1.399 1.213 -0.397
C -2.023 2.245 -1.130
C -0.563 -1.041 -0.377
S -0.892 -2.475 -1.460
C -1.407 -1.276 0.876
C -2.880 -0.971 0.814
O -0.894 -1.767 1.853
H 1.379 1.372 3.144
H 3.116 1.657 2.960
H 1.971 2.404 1.836
H 3.076 0.431 0.782
H 2.511 -0.597 2.108
H 1.616 -1.224 -2.104
H 2.473 0.089 -1.299
H 0.658 1.611 -1.620
H 0.345 0.578 -3.013
H -1.676 -0.059 -1.972
H -1.327 2.729 -1.820
H -2.376 2.977 -0.411
H -2.873 1.858 -1.702
H -0.358 -3.396 -0.646
H -3.259 -0.980 -0.205
H -3.412 -1.699 1.421
H -3.033 0.024 1.229

Vibrational wavenumbers, cm⁻¹: 46, 56, 65, 73, 88, 106, 110, 123, 137, 155, 180, 201, 211, 230, 249, 257, 293, 313, 326, 340, 362, 378, 407, 452, 485, 539, 566, 595, 612, 678, 720, 812, 826, 843, 850, 919, 932, 944, 982, 1015, 1026, 1050, 1064, 1083, 1101, 1118, 1151, 1153, 1170, 1186, 1190, 1202, 1224, 1251, 1256, 1265, 1315, 1326, 1336, 1353, 1392, 1406, 1412, 1438, 1470, 1477, 1482, 1487, 1492, 1495, 1502, 1509, 1517, 1533, 1768, 2282, 2688, 2991, 2997, 3012, 3051, 3057, 3059, 3062, 3074, 3087, 3122, 3132, 3139, 3140, 3143, 3146, 3158
Zero-point energy: 168.7 kcal/mol
Entropy at 298.15 K (vibrations below 60 cm^-1 counted as 60): 575.4 J/(mol K)
Rotational constants (GHz): 0.555, 0.484, 0.395

### CCO[C@]1(C#N)CC[C@H](OC)[C@@]1(S)C(C)=O, C11H17NO3S

33
C11H17NO3S
C -2.651 3.028 -1.055
C -1.528 2.601 -0.144
O -1.160 1.275 -0.524
C -0.146 0.698 0.252
C -0.609 0.550 1.658
N -0.963 0.443 2.755
C 1.201 1.454 0.234
C 2.287 0.374 0.369
C 1.564 -0.980 0.376
O 2.316 -1.970 -0.282
C 2.662 -3.078 0.537
C 0.203 -0.706 -0.294
S 0.378 -0.565 -2.106
C -0.840 -1.786 0.006
C -2.276 -1.521 -0.354
O -0.492 -2.821 0.531
H -2.328 2.996 -2.094
H -2.958 4.045 -0.816
H -3.508 2.369 -0.936
H -0.668 3.266 -0.245
H -1.846 2.605 0.903
H 1.267 1.953 -0.731
H 1.243 2.207 1.017
H 2.891 0.498 1.265
H 2.953 0.393 -0.490
H 1.351 -1.304 1.398
H 3.237 -3.754 -0.089
H 3.281 -2.758 1.378
H 1.769 -3.582 0.904
H 1.252 -1.581 -2.161
H -2.808 -2.467 -0.386
H -2.361 -0.990 -1.297
H -2.714 -0.893 0.423

Vibrational wavenumbers, cm⁻¹: 49, 63, 71, 79, 86, 100, 109, 115, 127, 165, 174, 189, 197, 218, 236, 260, 296, 308, 342, 348, 357, 396, 425, 446, 467, 519, 565, 607, 638, 674, 696, 775, 816, 830, 881, 907, 928, 987, 994, 1007, 1019, 1053, 1061, 1081, 1111, 1130, 1144, 1168, 1177, 1186, 1190, 1191, 1220, 1250, 1269, 1285, 1305, 1317, 1328, 1345, 1399, 1408, 1419, 1439, 1467, 1481, 1485, 1486, 1494, 1502, 1508, 1510, 1525, 1534, 1758, 2274, 2685, 3018, 3021, 3043, 3051, 3053, 3063, 3076, 3083, 3106, 3124, 3133, 3136, 3140, 3140, 3150, 3174
Zero-point energy: 168.9 kcal/mol
Entropy at 298.15 K (vibrations below 60 cm^-1 counted as 60): 576.8 J/(mol K)
Rotational constants (GHz): 0.726, 0.380, 0.372

### CCO[C@]1(C#N)CC[C@@H](OC)[C@]1(S)C(C)=O, C11H17NO3S

33
C11H17NO3S
C 0.876 2.027 -2.989
C -0.339 1.673 -2.170
O 0.073 0.709 -1.201
C -0.957 0.096 -0.451
C -1.875 -0.638 -1.348
N -2.594 -1.171 -2.080
C -1.711 1.077 0.447
C -0.681 1.438 1.516
C 0.301 0.258 1.607
O 0.342 -0.184 2.943
C 1.476 -0.980 3.265
C -0.193 -0.798 0.561
S -1.321 -2.021 1.307
C 0.960 -1.564 -0.109
C 0.630 -2.456 -1.276
O 2.089 -1.451 0.307
H 1.267 1.146 -3.493
H 0.613 2.770 -3.741
H 1.658 2.438 -2.354
H -1.127 1.248 -2.797
H -0.737 2.558 -1.668
H -2.561 0.553 0.879
H -2.092 1.927 -0.114
H -0.143 2.346 1.253
H -1.143 1.591 2.489
H 1.305 0.547 1.295
H 1.456 -1.114 4.342
H 2.397 -0.477 2.968
H 1.438 -1.952 2.772
H -1.065 -1.614 2.559
H -0.277 -3.032 -1.105
H 1.470 -3.119 -1.458
H 0.466 -1.833 -2.156

Vibrational wavenumbers, cm⁻¹: 39, 55, 64, 77, 95, 117, 122, 134, 140, 177, 190, 211, 213, 242, 252, 271, 295, 316, 342, 350, 363, 415, 428, 445, 478, 531, 557, 592, 616, 664, 730, 758, 818, 829, 854, 936, 950, 957, 975, 995, 1023, 1049, 1059, 1079, 1093, 1131, 1137, 1146, 1163, 1182, 1186, 1193, 1214, 1236, 1260, 1275, 1317, 1325, 1339, 1353, 1395, 1400, 1407, 1436, 1471, 1485, 1488, 1489, 1493, 1500, 1504, 1508, 1510, 1532, 1768, 2281, 2659, 3021, 3032, 3052, 3054, 3065, 3072, 3082, 3085, 3105, 3128, 3130, 3134, 3139, 3141, 3146, 3164
Zero-point energy: 169.0 kcal/mol
Entropy at 298.15 K (vibrations below 60 cm^-1 counted as 60): 568.3 J/(mol K)
Rotational constants (GHz): 0.653, 0.414, 0.392